# Reaction thermochemistry (computed, isolated molecules, 298.15 K, from a machine-learned potential, ±4 kJ/mol)

reaction: type; reaction enthalpy (kJ/mol)
COc1ccc(C=COCC(F)F)cc1 + Cl (hydrogen chloride) -> COc1ccc(CC(Cl)OCC(F)F)cc1: addition of hydrogen chloride to the C=C bond; -62.8
COc1ccc(C=COCC(F)F)cc1 + O[N+](=O)[O-] (nitric acid) -> COc1ccc(C=COCC(F)F)c([N+](=O)[O-])c1 + O (water): nitration of the aromatic ring with nitric acid; -117.5
ON=CN1CCCC1 + [H][H] (hydrogen) -> ONCN1CCCC1: hydrogenation of the C=N bond; -38.9
ON=CN1CCCC1 + ClCl (chlorine) -> ON=CN1CCCC1Cl + Cl (hydrogen chloride): chlorination of a saturated carbon; -148.1
CC(C)c1c[nH]c2cc([N+](=O)[O-])ccc12 + C (methane) -> CC (ethane) + CCc1c[nH]c2cc([N+](=O)[O-])ccc12: exchange of groups with methane; 17.5
CC(C)c1c[nH]c2cc([N+](=O)[O-])ccc12 + ClCl (chlorine) -> CC(C)c1c(Cl)[nH]c2cc([N+](=O)[O-])ccc12 + Cl (hydrogen chloride): chlorination of the aromatic ring; -114.8